**Computed conformers of CC(=O)OCS(=O)(=O)NCN (isolated molecules, atoms numbered as in the SMILES, hydrogens last, machine-learned potential, ±0.1 kcal/mol)**

{"conformer": "1", "shape": "C1-C2-O4-C5 177°; C2-O4-C5-S6 -71°; O4-C5-S6-O7 -147°; C5-S6-N9-C10 74°; S6-N9-C10-N11 -70°; hydrogen bond N9-H···O3 2.20 Å", "relative_energy_kcal_per_mol": 0.00}
{"conformer": "2", "shape": "C1-C2-O4-C5 -177°; C2-O4-C5-S6 99°; O4-C5-S6-O7 54°; C5-S6-N9-C10 -87°; S6-N9-C10-N11 144°; hydrogen bond N11-H···O3 2.23 Å", "relative_energy_kcal_per_mol": 0.59}
{"conformer": "3", "shape": "C1-C2-O4-C5 174°; C2-O4-C5-S6 -76°; O4-C5-S6-O7 -129°; C5-S6-N9-C10 -98°; S6-N9-C10-N11 119°; hydrogen bond N11-H···O3 2.21 Å", "relative_energy_kcal_per_mol": 1.51}
{"conformer": "4", "shape": "C1-C2-O4-C5 -178°; C2-O4-C5-S6 171°; O4-C5-S6-O7 171°; C5-S6-N9-C10 73°; S6-N9-C10-N11 84°", "relative_energy_kcal_per_mol": 2.04}